Bond strengths, computed (isolated molecules, 298.15 K, from a machine-learned potential, ±2 kJ/mol)

N#CC(N)Cc1ccco1

{"bond": "C-H", "radicals_formed": "N#CC(N)Cc1[c]cco1 + hydrogen atom, [H]", "bond_dissociation_enthalpy_kj_per_mol": 504}
{"bond": "C-H", "radicals_formed": "N#CC(N)Cc1c[c]co1 + hydrogen atom, [H]", "bond_dissociation_enthalpy_kj_per_mol": 503}
{"bond": "C-H", "radicals_formed": "N#CC(N)Cc1cc[c]o1 + hydrogen atom, [H]", "bond_dissociation_enthalpy_kj_per_mol": 502}
{"bond": "C-C", "radicals_formed": "[CH2]C(N)C#N + [c]1ccco1", "bond_dissociation_enthalpy_kj_per_mol": 475}
{"bond": "C-C", "radicals_formed": "[C]#N + N[CH]Cc1ccco1", "bond_dissociation_enthalpy_kj_per_mol": 468}
{"bond": "N-H", "radicals_formed": "N#CC([NH])Cc1ccco1 + hydrogen atom, [H]", "bond_dissociation_enthalpy_kj_per_mol": 430}
{"bond": "C-H", "radicals_formed": "N#CC(N)[CH]c1ccco1 + hydrogen atom, [H]", "bond_dissociation_enthalpy_kj_per_mol": 367}
{"bond": "C-H", "radicals_formed": "N#C[C](N)Cc1ccco1 + hydrogen atom, [H]", "bond_dissociation_enthalpy_kj_per_mol": 346}
{"bond": "C-N", "radicals_formed": "N#C[CH]Cc1ccco1 + amino radical, [NH2]", "bond_dissociation_enthalpy_kj_per_mol": 331}
{"bond": "C-C", "radicals_formed": "N#C[CH]N + [CH2]c1ccco1", "bond_dissociation_enthalpy_kj_per_mol": 247}

N#CCC(N)(C#N)Cc1cccs1

{"bond": "C-C", "radicals_formed": "[C]#N + [CH2]C(N)(C#N)Cc1cccs1", "bond_dissociation_enthalpy_kj_per_mol": 502}
{"bond": "C-H", "radicals_formed": "N#CCC(N)(C#N)Cc1cc[c]s1 + hydrogen atom, [H]", "bond_dissociation_enthalpy_kj_per_mol": 494}
{"bond": "C-H", "radicals_formed": "N#CCC(N)(C#N)Cc1[c]ccs1 + hydrogen atom, [H]", "bond_dissociation_enthalpy_kj_per_mol": 486}
{"bond": "C-H", "radicals_formed": "N#CCC(N)(C#N)Cc1c[c]cs1 + hydrogen atom, [H]", "bond_dissociation_enthalpy_kj_per_mol": 485}
{"bond": "C-C", "radicals_formed": "[CH2]C(N)(C#N)CC#N + [c]1cccs1", "bond_dissociation_enthalpy_kj_per_mol": 463}
{"bond": "C-C", "radicals_formed": "N#CC[C](N)Cc1cccs1 + [C]#N", "bond_dissociation_enthalpy_kj_per_mol": 458}
{"bond": "N-H", "radicals_formed": "N#CCC([NH])(C#N)Cc1cccs1 + hydrogen atom, [H]", "bond_dissociation_enthalpy_kj_per_mol": 436}
{"bond": "C-H", "radicals_formed": "N#C[CH]C(N)(C#N)Cc1cccs1 + hydrogen atom, [H]", "bond_dissociation_enthalpy_kj_per_mol": 400}
{"bond": "C-H", "radicals_formed": "N#CCC(N)(C#N)[CH]c1cccs1 + hydrogen atom, [H]", "bond_dissociation_enthalpy_kj_per_mol": 370}
{"bond": "C-N", "radicals_formed": "N#CC[C](C#N)Cc1cccs1 + amino radical, [NH2]", "bond_dissociation_enthalpy_kj_per_mol": 331}
{"bond": "C-C", "radicals_formed": "[CH2]C#N + N#C[C](N)Cc1cccs1", "bond_dissociation_enthalpy_kj_per_mol": 274}
{"bond": "C-C", "radicals_formed": "N#CC[C](N)C#N + [CH2]c1cccs1", "bond_dissociation_enthalpy_kj_per_mol": 253}

N#CCC(N)(C#N)c1ccc(F)cc1

{"bond": "C-F", "radicals_formed": "N#CCC(N)(C#N)c1cc[c]cc1 + fluorine atom, [F]", "bond_dissociation_enthalpy_kj_per_mol": 529}
{"bond": "C-C", "radicals_formed": "[C]#N + [CH2]C(N)(C#N)c1ccc(F)cc1", "bond_dissociation_enthalpy_kj_per_mol": 503}
{"bond": "C-H", "radicals_formed": "N#CCC(N)(C#N)c1c[c]c(F)cc1 + hydrogen atom, [H]", "bond_dissociation_enthalpy_kj_per_mol": 483}
{"bond": "C-H", "radicals_formed": "N#CCC(N)(C#N)c1[c]cc(F)cc1 + hydrogen atom, [H]", "bond_dissociation_enthalpy_kj_per_mol": 476}
{"bond": "N-H", "radicals_formed": "N#CCC([NH])(C#N)c1ccc(F)cc1 + hydrogen atom, [H]", "bond_dissociation_enthalpy_kj_per_mol": 436}
{"bond": "C-C", "radicals_formed": "N#CC[C](N)c1ccc(F)cc1 + [C]#N", "bond_dissociation_enthalpy_kj_per_mol": 418}
{"bond": "C-H", "radicals_formed": "N#C[CH]C(N)(C#N)c1ccc(F)cc1 + hydrogen atom, [H]", "bond_dissociation_enthalpy_kj_per_mol": 399}
{"bond": "C-C", "radicals_formed": "N#CC[C](N)C#N + Fc1cc[c]cc1", "bond_dissociation_enthalpy_kj_per_mol": 363}
{"bond": "C-N", "radicals_formed": "N#CC[C](C#N)c1ccc(F)cc1 + amino radical, [NH2]", "bond_dissociation_enthalpy_kj_per_mol": 293}
{"bond": "C-C", "radicals_formed": "[CH2]C#N + N#C[C](N)c1ccc(F)cc1", "bond_dissociation_enthalpy_kj_per_mol": 240}